Ladder of single atoms of Cl and Na, Na8Cl8, computed:

Start (Å):
Na (-0.07, 2.32, 0.09); Na (0.04, 4.61, 0.08); Na (0.05, 7.08, -0.05); Na (0.11, 9.34, -0.13); Na (0.03, 11.67, 0.07); Na (0.06, 13.98, -0.08); Cl (4.97, 0.02, 0.03); Cl (4.91, 2.44, -0.04); Cl (4.90, 4.75, -0.01); Cl (4.85, 6.98, 0.13); Cl (5.04, 9.42, -0.02); Cl (4.84, 11.82, 0.06); Cl (4.99, 14.02, -0.00); Na (2.41, 2.60, 0.07); Cl (2.47, 7.41, -0.08); Na (2.41, 11.89, 0.04)

Relaxed: Na8Cl8
Energy released: 725 kcal/mol, ±2%

Relaxed positions (Å):
Na 3.16 1.25 -1.45
Na 4.18 3.80 0.81
Na 1.61 5.93 -0.21
Na 3.18 8.80 1.08
Na 0.84 11.00 -0.33
Na -0.17 15.94 0.09
Cl 1.99 3.42 -0.63
Cl 4.11 -0.74 -2.74
Cl 5.36 1.59 0.16
Cl 3.73 6.29 1.37
Cl 0.02 13.45 -0.39
Cl 2.94 11.37 1.24
Cl 1.72 16.35 1.65
Na 6.09 -0.37 -1.28
Cl 1.07 8.44 -0.52
Na 2.16 13.85 1.31

Heated to 2200 K, 1.5 ps at each temperature: Na4Cl4, Na3Cl3 and NaCl

* * *

Star of single atoms of C, H, N and O, C9H4N6O2:

Start (Å):
C 0.11 4.18 0.01
H -0.42 3.06 -0.02
C -0.73 1.91 0.06
N -1.13 0.78 -0.02
N -1.50 -0.41 -0.04
C -1.73 -1.67 0.00
C -2.18 -2.70 -0.03
H -1.17 -2.33 -0.04
O -0.11 -1.71 0.04
N 0.87 -1.02 -0.01
N 1.85 -0.21 0.01
C 2.84 0.38 -0.02
C 3.87 1.22 -0.05
N 1.73 1.24 0.01
C 0.68 1.23 -0.03
C -1.86 1.20 0.03
O -3.06 1.25 -0.07
C -2.78 0.39 -0.07
N 0.99 -2.40 -0.00
H 1.99 -2.93 0.00
H 1.85 -1.47 -0.02

Relaxed: C9H4N6O2
Energy released: 103.0 eV, ±2%